Conformers of NC[C@H]1C[C@@H](S(=O)(=O)c2ccccn2)[C@H]1CO (computed, isolated molecules, atoms numbered as in the SMILES, hydrogens last, ±0.1 kcal/mol)

{"conformer": "1", "shape": "H18-N1-C2-C3 171°; N1-C2-C3-C4 -176°; C4-C5-S6-O7 42°; C5-S6-C9-C10 130°; C5-C15-C16-O17 53°; hydrogen bond O17-H···O7 1.89 Å", "energy_above_the_lowest_kcal_per_mol": 0.00}
{"conformer": "2", "shape": "H18-N1-C2-C3 -72°; N1-C2-C3-C4 -175°; C4-C5-S6-O7 173°; C5-S6-C9-C10 -123°; C5-C15-C16-O17 54°; hydrogen bond O17-H···O8 1.90 Å", "energy_above_the_lowest_kcal_per_mol": 0.61}
{"conformer": "3", "shape": "H18-N1-C2-C3 71°; N1-C2-C3-C4 67°; C4-C5-S6-O7 -62°; C5-S6-C9-C10 129°; C5-C15-C16-O17 54°; hydrogen bond O17-H···O8 1.88 Å", "energy_above_the_lowest_kcal_per_mol": 0.99}
{"conformer": "4", "shape": "H18-N1-C2-C3 -177°; N1-C2-C3-C4 -172°; C4-C5-S6-O7 -58°; C5-S6-C9-C10 121°; C5-C15-C16-O17 179°; hydrogen bond O17-H···N1 1.91 Å", "energy_above_the_lowest_kcal_per_mol": 1.17}
{"conformer": "5", "shape": "H18-N1-C2-C3 53°; N1-C2-C3-C4 69°; C4-C5-S6-O7 36°; C5-S6-C9-C10 -122°; C5-C15-C16-O17 -73°; hydrogen bond O17-H···O8 2.00 Å", "energy_above_the_lowest_kcal_per_mol": 1.72}